Tautomeric equilibria (calculated, isolated molecules, 298.15 K, machine-learned potential, ±2 kJ/mol)

tautomer A	tautomer B	ΔH (A to B) (kJ/mol)	ΔG (A to B) (kJ/mol)	B at equilibrium (%)
NC(=O)c1c[nH]c2cc(O)ccc12	N=C(O)C1C=Nc2cc(O)ccc21	98.9	99.3	<1
NC(=O)c1c[nH]c2cc(O)ccc12	NC(=O)C1=CN=C2C=C(O)C=CC12	147.2	145.9	<1
NC(=O)c1c[nH]c2cc(O)ccc12	N=C(O)C1=CN=C2CC(=O)C=CC12	180.2	179.2	<1
NC(=O)c1c[nH]c2cc(O)ccc12	NC(=O)C1=CN=C2CC(=O)CC=C12	113.7	109.7	<1
COc1csc(C(N)=O)n1	COc1csc(C(=N)O)n1	52.8	55.5	<1
CC(=O)Oc1cccc(C(=O)OCC(F)(F)F)c1	C=C(O)Oc1cccc(C(=O)OCC(F)(F)F)c1	105.1	107.7	<1
O=C(CC(F)(F)F)c1nc2ccccc2[nH]1	OC(CC(F)(F)F)=C1N=c2ccccc2=N1	100.6	101.8	<1
O=C(CC(F)(F)F)c1nc2ccccc2[nH]1	O=C(CC(F)(F)F)C1N=c2ccccc2=N1	154.4	153.7	<1
O=C(CC(F)(F)F)c1nc2ccccc2[nH]1	OC(=CC(F)(F)F)C1N=c2ccccc2=N1	191.3	191.7	<1
O=C(CC(F)(F)F)c1nc2ccccc2[nH]1	OC(=CC(F)(F)F)c1nc2ccccc2[nH]1	39.9	40.7	<1
N#Cc1cccc2cc(S)[nH]c12	N#Cc1cccc2c1N=C(S)C2	29.6	31.1	<1
N#Cc1cccc2cc(S)[nH]c12	N#Cc1cccc2c1NC(=S)C2	-2.8	-0.7	57
COC(=O)c1ccc(NC(C)=O)[nH]1	COC(=O)C1C=CC(N=C(C)O)=N1	90.6	93.4	<1
COC(=O)c1ccc(NC(C)=O)[nH]1	COC(=O)c1ccc(N=C(C)O)[nH]1	43.9	46.7	<1
COC(=O)c1ccc(NC(C)=O)[nH]1	C=C(O)N=C1CC=C(C(=O)OC)N1	149.2	151.8	<1
COC(=O)c1ccc(NC(C)=O)[nH]1	C=C(O)N=C1C=CC(=C(O)OC)N1	240.0	240.9	<1
CC(C)CCCCCC(N)=O	CC(C)CCCCCC(=N)O	47.7	50.1	<1
CC(C)CCCCCC(N)=O	CC(C)CCCCC=C(N)O	100.8	103.0	<1
CC(=O)NC1CC(C(=O)O)OC1=O	CC(O)=NC1=C(O)OC(C(=O)O)C1	146.6	150.3	<1
CC(=O)NC1CC(C(=O)O)OC1=O	C=C(O)NC1CC(=C(O)O)OC1=O	208.8	207.4	<1
CC(=O)NC1CC(C(=O)O)OC1=O	CC(=O)NC1=C(O)OC(C(=O)O)C1	76.7	81.2	<1
CC(=O)NC1CC(C(=O)O)OC1=O	CC(O)=NC1CC(C(=O)O)OC1=O	49.1	54.3	<1